Isomers of C5H6N2O2, computed (isolated molecules, 298.15 K, from a machine-learned potential, ±1.7 kJ/mol):

isomer: enthalpy above the lowest of these (kJ/mol)
COc1nc(C=O)c[nH]1: 70.3
O=Cc1nc(CO)c[nH]1: 50.2
COC(=O)c1c[nH]cn1: 10.5
COC(=O)c1ncc[nH]1: 7.3
CC(=O)c1nc(O)c[nH]1: 0.0